Electron affinities of radicals (computed, gas phase, 298.15 K, from a machine-learned potential, ±2 kJ/mol):

| radical | anion | electron affinity (kJ/mol) |
| --- | --- | --- |
| O=CCCC(=O)[C](F)F | O=CCCC(=O)[C-](F)F | 197 |
| O=C(O)[CH]CC(=O)Cl | O=C(O)[CH-]CC(=O)Cl | 226 |
| O=C(S)C[CH]C(=O)c1ccco1 | O=C(S)C[CH-]C(=O)c1ccco1 | 231 |
| O=C[CH]CC(=O)Br | O=C[CH-]CC(=O)Br | 241 |
| O=C(Cl)C[CH]C(=O)C1CO1 | O=C(Cl)C[CH-]C(=O)C1CO1 | 245 |
| O=C(S)[CH]CC(=O)c1ccco1 | O=C(S)[CH-]CC(=O)c1ccco1 | 251 |
| O=C[CH]CC(=O)C(F)F | O=C[CH-]CC(=O)C(F)F | 252 |
| O=CC[CH]C(=O)B(O)O | O=CC[CH-]C(=O)B(O)O | 254 |
| O=CC[CH]C(=O)C(F)F | O=CC[CH-]C(=O)C(F)F | 263 |
| O=C(F)C[CH]C(=O)c1ccc(C(F)(F)F)cc1 | O=C(F)C[CH-]C(=O)c1ccc(C(F)(F)F)cc1 | 266 |
| O=C([SiH3])[CH]CC(=O)c1ccc(Cl)cc1 | O=C([SiH3])[CH-]CC(=O)c1ccc(Cl)cc1 | 277 |
| O=CC(=O)[CH]CC(=O)Cl | O=CC(=O)[CH-]CC(=O)Cl | 278 |
| O=C(F)[CH]CC(=O)c1ccc(C(F)(F)F)cc1 | O=C(F)[CH-]CC(=O)c1ccc(C(F)(F)F)cc1 | 278 |
| O=C(Cl)[CH]CC(=O)C1CO1 | O=C(Cl)[CH-]CC(=O)C1CO1 | 284 |
| O=C[CH]CC(=O)B(O)O | O=C[CH-]CC(=O)B(O)O | 287 |
| O=CC(=O)C[CH]C(=O)Cl | O=CC(=O)C[CH-]C(=O)Cl | 287 |
| O=C([S])CCC(=O)c1ccco1 | O=C([S-])CCC(=O)c1ccco1 | 290 |
| O=CC[CH]C(=O)Br | O=CC[CH-]C(=O)Br | 291 |
| O=C(Cl)[CH]CC(=O)O | O=C(Cl)[CH-]CC(=O)O | 306 |
| O=CC(=O)[CH]CC(=O)CC(=O)O | O=CC(=O)[CH-]CC(=O)CC(=O)O | 311 |
| [O]B(O)C(=O)CCC=O | O=CCCC(=O)B([O-])O | 320 |
| O=C(O)C(=O)[CH]CC(=O)c1ccc(Cl)cc1 | O=C(O)C(=O)[CH-]CC(=O)c1ccc(Cl)cc1 | 329 |
| O=CC(=O)C[CH]C(=O)CC(=O)O | O=CC(=O)C[CH-]C(=O)CC(=O)O | 330 |
| O=CC(=O)C[CH]C(=O)C(=O)O | O=CC(=O)C[CH-]C(=O)C(=O)O | 333 |
| O=CC(=O)CCC(=O)[CH]C(=O)O | O=CC(=O)CCC(=O)[CH-]C(=O)O | 357 |
| [O]C(=O)CCC(=O)Cl | O=C([O-])CCC(=O)Cl | 372 |
| [O]C(=O)CC(=O)CCC(=O)C=O | O=CC(=O)CCC(=O)CC(=O)[O-] | 410 |